Vibrations, computed (gas phase, harmonic):

**CN[C@H]1CC[C@@H]2CCCC[C@@H]2CC1, C12H23N**

Frequencies (harmonic, cm-1): 49, 79, 120, 155, 194, 217, 232, 259, 264, 301, 317, 378, 392, 422, 434, 461, 511, 538, 541, 623, 729, 762, 807, 817, 849, 865, 871, 911, 932, 944, 977, 986, 1004, 1028, 1054, 1065, 1072, 1088, 1094, 1110, 1128, 1137, 1153, 1158, 1180, 1182, 1202, 1239, 1253, 1264, 1282, 1286, 1294, 1324, 1331, 1340, 1346, 1356, 1368, 1376, 1386, 1387, 1390, 1396, 1399, 1408, 1420, 1457, 1483, 1487, 1488, 1491, 1492, 1497, 1501, 1504, 1504, 1509, 1531, 2989, 2990, 2992, 3002, 3006, 3008, 3013, 3017, 3018, 3021, 3022, 3026, 3057, 3058, 3063, 3066, 3068, 3073, 3074, 3077, 3084, 3116, 3507
Zero-point energy: 212.6 kcal/mol
Entropy at 298.15 K (vibrations below 60 cm^-1 counted as 60): 457.0 J/(mol K)
Rotational constants (GHz): 1.800, 0.431, 0.382

**CN[C@@H]1CC[C@@H]2CCCC[C@@H]2CC1, C12H23N**

Frequencies (harmonic, cm-1): 57, 104, 112, 160, 191, 223, 246, 293, 303, 320, 327, 373, 392, 413, 443, 485, 502, 540, 611, 636, 743, 785, 805, 815, 851, 864, 871, 903, 924, 941, 967, 989, 993, 996, 1043, 1065, 1081, 1082, 1098, 1120, 1124, 1126, 1140, 1162, 1168, 1193, 1220, 1236, 1242, 1257, 1281, 1291, 1295, 1322, 1333, 1350, 1363, 1368, 1375, 1378, 1386, 1388, 1395, 1397, 1406, 1413, 1420, 1459, 1477, 1484, 1488, 1491, 1491, 1496, 1502, 1504, 1509, 1510, 1530, 2912, 2960, 2986, 3004, 3009, 3013, 3016, 3019, 3022, 3030, 3030, 3040, 3052, 3059, 3061, 3071, 3072, 3075, 3076, 3078, 3082, 3121, 3525
Zero-point energy: 212.9 kcal/mol
Entropy at 298.15 K (vibrations below 60 cm^-1 counted as 60): 450.8 J/(mol K)
Rotational constants (GHz): 1.532, 0.503, 0.450

**CN[C@H]1CC[C@H]2CCCN(C(=O)OC)[C@]21C, C12H22N2O2**

Frequencies (harmonic, cm-1): 40, 66, 81, 107, 118, 138, 146, 177, 180, 220, 230, 265, 283, 302, 316, 333, 365, 370, 387, 423, 438, 502, 510, 552, 608, 662, 718, 756, 781, 797, 819, 848, 882, 896, 921, 946, 950, 973, 997, 1021, 1034, 1052, 1070, 1091, 1102, 1122, 1136, 1150, 1165, 1169, 1178, 1189, 1193, 1213, 1221, 1239, 1261, 1263, 1282, 1297, 1305, 1320, 1332, 1345, 1370, 1383, 1388, 1398, 1403, 1407, 1422, 1458, 1483, 1486, 1490, 1493, 1494, 1499, 1504, 1504, 1512, 1515, 1518, 1520, 1526, 1756, 2973, 3014, 3019, 3032, 3036, 3042, 3045, 3059, 3061, 3072, 3076, 3089, 3092, 3106, 3112, 3116, 3122, 3135, 3142, 3162, 3167, 3504
Zero-point energy: 213.8 kcal/mol
Entropy at 298.15 K (vibrations below 60 cm^-1 counted as 60): 525.8 J/(mol K)
Rotational constants (GHz): 0.748, 0.473, 0.396

**CN[C@H]1CC[C@H]2CCCN(C(=O)OC)[C@@]21C, C12H22N2O2**

Frequencies (harmonic, cm-1): 35, 58, 92, 105, 127, 149, 175, 183, 188, 221, 230, 266, 268, 306, 312, 338, 346, 382, 407, 418, 465, 496, 516, 565, 587, 619, 696, 752, 784, 809, 841, 865, 880, 899, 922, 927, 981, 988, 1012, 1017, 1038, 1046, 1056, 1090, 1103, 1125, 1141, 1147, 1169, 1187, 1189, 1196, 1204, 1219, 1222, 1237, 1258, 1261, 1281, 1302, 1306, 1320, 1335, 1352, 1368, 1386, 1393, 1405, 1418, 1420, 1437, 1457, 1483, 1487, 1490, 1492, 1495, 1496, 1502, 1509, 1511, 1513, 1520, 1523, 1534, 1754, 2950, 2961, 2990, 3019, 3033, 3036, 3050, 3057, 3063, 3064, 3076, 3078, 3090, 3094, 3115, 3122, 3132, 3141, 3148, 3170, 3179, 3532
Zero-point energy: 214.0 kcal/mol
Entropy at 298.15 K (vibrations below 60 cm^-1 counted as 60): 523.5 J/(mol K)
Rotational constants (GHz): 0.662, 0.523, 0.326

**CN[C@H]1CC[C@@H]2CCCN(C(=O)OC)[C@@]21C, C12H22N2O2**

Frequencies (harmonic, cm-1): 44, 62, 70, 111, 133, 147, 170, 178, 187, 226, 242, 263, 277, 293, 299, 337, 350, 370, 393, 420, 462, 497, 526, 585, 621, 647, 706, 745, 800, 815, 834, 852, 864, 888, 912, 925, 956, 975, 994, 1014, 1039, 1045, 1060, 1096, 1106, 1119, 1133, 1142, 1161, 1162, 1182, 1189, 1192, 1216, 1220, 1231, 1254, 1260, 1278, 1304, 1320, 1334, 1348, 1362, 1373, 1381, 1388, 1397, 1404, 1407, 1417, 1459, 1483, 1485, 1485, 1494, 1495, 1495, 1506, 1511, 1512, 1513, 1516, 1522, 1532, 1755, 2974, 2983, 3021, 3039, 3042, 3056, 3064, 3065, 3072, 3080, 3082, 3086, 3090, 3101, 3109, 3119, 3127, 3136, 3146, 3162, 3172, 3525
Zero-point energy: 214.0 kcal/mol
Entropy at 298.15 K (vibrations below 60 cm^-1 counted as 60): 524.8 J/(mol K)
Rotational constants (GHz): 0.716, 0.477, 0.349

**CN[C@H]1CC[C@H]2CCN(C(N)=O)[C@H]21, C9H17N3O**

Frequencies (harmonic, cm-1): 58, 84, 114, 144, 151, 191, 210, 236, 276, 333, 352, 401, 443, 489, 544, 555, 595, 622, 651, 678, 740, 765, 783, 846, 853, 897, 908, 931, 955, 969, 998, 1021, 1023, 1051, 1096, 1101, 1123, 1140, 1162, 1174, 1194, 1200, 1220, 1236, 1244, 1268, 1284, 1310, 1315, 1325, 1340, 1352, 1354, 1371, 1379, 1392, 1436, 1460, 1488, 1492, 1498, 1504, 1507, 1526, 1530, 1652, 1749, 2998, 3019, 3030, 3037, 3052, 3054, 3079, 3083, 3090, 3097, 3109, 3112, 3126, 3145, 3474, 3492, 3668
Zero-point energy: 168.6 kcal/mol
Entropy at 298.15 K (vibrations below 60 cm^-1 counted as 60): 450.0 J/(mol K)
Rotational constants (GHz): 0.987, 0.825, 0.512